## Electron affinities of radicals (calculated, isolated molecules, 298.15 K, ±2 kJ/mol)

{"radical": "COCN[C](CN)C(=O)O", "anion": "COCN[C-](CN)C(=O)O", "electron_affinity_kj_per_mol": 116.0}
{"radical": "CC(C)(C)[C]1CC(C(C)(C)C)OC1=O", "anion": "CC(C)(C)[C-]1CC(C(C)(C)C)OC1=O", "electron_affinity_kj_per_mol": 165.1}
{"radical": "[CH2]C(=O)OC1CC(N(C)C)CO1", "anion": "[CH2-]C(=O)OC1CC(N(C)C)CO1", "electron_affinity_kj_per_mol": 185.4}
{"radical": "C=CCCC(=N[O])c1ccc(C)cc1", "anion": "C=CCCC(=N[O-])c1ccc(C)cc1", "electron_affinity_kj_per_mol": 189.6}
{"radical": "C=C[CH]C(=O)OCSC", "anion": "C=C[CH-]C(=O)OCSC", "electron_affinity_kj_per_mol": 192.8}
{"radical": "[CH2]C(=O)OC(C)F", "anion": "[CH2-]C(=O)OC(C)F", "electron_affinity_kj_per_mol": 201.3}
{"radical": "C#C[C](CC)C(=O)NCF", "anion": "C#C[C-](CC)C(=O)NCF", "electron_affinity_kj_per_mol": 201.5}
{"radical": "[O]c1cc(Cc2ccccc2)c(Cl)o1", "anion": "[O-]c1cc(Cc2ccccc2)c(Cl)o1", "electron_affinity_kj_per_mol": 203.5}
{"radical": "Cc1cccc2cc(C[O])[nH]c12", "anion": "Cc1cccc2cc(C[O-])[nH]c12", "electron_affinity_kj_per_mol": 250.8}
{"radical": "Cc1cccc2c1[N]C(CO)=C2", "anion": "Cc1cccc2cc(CO)[n-]c12", "electron_affinity_kj_per_mol": 254.9}
{"radical": "C#CC(CC)C(=O)[N]CF", "anion": "C#CC(CC)C(=O)[N-]CF", "electron_affinity_kj_per_mol": 313.3}
{"radical": "CSC[N]S(=O)(=O)c1cccc(C2CC2)c1", "anion": "CSC[N-]S(=O)(=O)c1cccc(C2CC2)c1", "electron_affinity_kj_per_mol": 323.5}
{"radical": "[C]#CC(CC)C(=O)NCF", "anion": "[C-]#CC(CC)C(=O)NCF", "electron_affinity_kj_per_mol": 351.8}
{"radical": "[O]B(O)CN=C=S", "anion": "[O-]B(O)CN=C=S", "electron_affinity_kj_per_mol": 367.0}